## Bond dissociation enthalpies of COCC(C)(C)Br (calculated, isolated molecules, 298.15 K, from a machine-learned potential, ±0.4 kcal/mol)

bond	radicals formed	bond dissociation enthalpy (kcal/mol)
C-Br	COC[C](C)C + [Br] (bromine atom)	71.8
C-O	[CH3] (methyl radical) + CC(C)(Br)C[O]	83.4
C-O	C[O] (methoxy radical) + [CH2]C(C)(C)Br	84.0
C-C	[CH2]OC + C[C](C)Br	85.3
C-C	COC[C](C)Br + [CH3] (methyl radical)	89.5
C-H	CO[CH]C(C)(C)Br + [H] (hydrogen atom)	91.9
C-H	[CH2]OCC(C)(C)Br + [H] (hydrogen atom)	96.6
C-H	[CH2]C(C)(Br)COC + [H] (hydrogen atom)	100.4